# Heats of reaction (calculated, gas phase, 298.15 K, machine-learned potential, ±0.5 kcal/mol)

reaction: type; heat of reaction (kcal/mol); Gibbs energy of reaction (kcal/mol); log10 K
OCCC1(O)CCO1 + C -> CCC1(O)CCO1 + CO: exchange of groups with methane; 8.1; 5.7; -4.2
SCOCS + ClCl -> SCOC(S)Cl + Cl: chlorination of a saturated carbon; -27.6; -27.6; 20.2
SC=CCl + [H][H] -> SCCCl: hydrogenation of the C=C bond; -28.3; -19.9; 14.6
C#Cc1cc(C#N)no1 + C -> C#C + Cc1cc(C#N)no1: exchange of groups with methane; 1.7; 1.4; -1.0
CPF + ClCl -> FPCCl + Cl: chlorination of a saturated carbon; -24.3; -24.0; 17.6
O=P(O)(O)OCCl + ClCl -> O=P(O)(O)OC(Cl)Cl + Cl: chlorination of a saturated carbon; -24.4; -24.0; 17.6